**Calculated bond lengths and angles (gas phase, atoms numbered as in the SMILES, hydrogens last)**

N[C@@]1(CO)CNC[C@@H]1/C=C\c1cncc(CCO)n1

bond	length (Å)
N1-C2	1.460
C2-C3	1.521
C3-O4	1.414
C2-C5	1.530
C5-N6	1.475
N6-C7	1.467
C7-C8	1.532
C8-C9	1.497
C9=C10	1.341
C10-C11	1.467
C11:C12	1.399
C12:N13	1.329
N13:C14	1.333
C14:C15	1.392
C15-C16	1.500
C16-C17	1.516
C17-O18	1.421
C15:N19	1.336
C8-C2	1.561
N19:C11	1.339
N1-H20	1.013
N1-H21	1.011
C3-H22	1.094
C3-H23	1.090
O4-H24	0.975
C5-H25	1.094
C5-H26	1.089
N6-H27	1.007
C7-H28	1.090
C7-H29	1.097
C8-H30	1.088
C9-H31	1.086
C10-H32	1.084
C12-H33	1.083
C14-H34	1.082
C16-H35	1.089
C16-H36	1.091
C17-H37	1.092
C17-H38	1.093
O18-H39	0.958

angle	value (degrees)
N1-C2-C3	106.8
N1-C2-C5	109.7
N1-C2-C8	112.4
C3-C2-C5	112.5
C3-C2-C8	114.0
C5-C2-C8	101.4
C2-C3-O4	111.9
C2-C5-N6	106.2
C5-N6-C7	108.9
N6-C7-C8	103.4
C7-C8-C9	108.5
C7-C8-C2	100.5
C9-C8-C2	113.7
C8-C9-C10	128.4

N[C@@]1(CO)CNC[C@H]1/C=C/c1cncc(CCO)n1

bond	length (Å)
N1-C2	1.460
C2-C3	1.518
C3-O4	1.422
C2-C5	1.531
C5-N6	1.464
N6-C7	1.477
C7-C8	1.539
C8-C9	1.492
C9=C10	1.338
C10-C11	1.466
C11:C12	1.397
C12:N13	1.331
N13:C14	1.331
C14:C15	1.397
C15-C16	1.502
C16-C17	1.527
C17-O18	1.413
C15:N19	1.335
C8-C2	1.542
N19:C11	1.340
N1-H20	1.013
N1-H21	1.013
C3-H22	1.095
C3-H23	1.094
O4-H24	0.958
C5-H25	1.093
C5-H26	1.088
N6-H27	1.009
C7-H28	1.089
C7-H29	1.090
C8-H30	1.096
C9-H31	1.086
C10-H32	1.082
C12-H33	1.083
C14-H34	1.082
C16-H35	1.092
C16-H36	1.091
C17-H37	1.096
C17-H38	1.088
O18-H39	0.967

angle	value (degrees)
N1-C2-C3	113.4
N1-C2-C5	108.2
N1-C2-C8	109.4
C3-C2-C5	112.9
C3-C2-C8	112.5
C5-C2-C8	99.6
C2-C3-O4	107.2
C2-C5-N6	105.8
C5-N6-C7	106.8
N6-C7-C8	106.8
C7-C8-C9	117.9
C7-C8-C2	103.2
C9-C8-C2	113.8
C8-C9-C10	127.1

N[C@@]1(CO)CNC[C@H]1/C=C\c1cncc(CCO)n1

bond	length (Å)
N1-C2	1.460
C2-C3	1.525
C3-O4	1.409
C2-C5	1.525
C5-N6	1.475
N6-C7	1.472
C7-C8	1.532
C8-C9	1.488
C9=C10	1.343
C10-C11	1.468
C11:C12	1.401
C12:N13	1.328
N13:C14	1.334
C14:C15	1.394
C15-C16	1.499
C16-C17	1.527
C17-O18	1.419
C15:N19	1.339
C8-C2	1.555
N19:C11	1.339
N1-H20	1.012
N1-H21	1.012
C3-H22	1.089
C3-H23	1.097
O4-H24	0.972
C5-H25	1.089
C5-H26	1.090
N6-H27	1.008
C7-H28	1.090
C7-H29	1.096
C8-H30	1.089
C9-H31	1.086
C10-H32	1.084
C12-H33	1.083
C14-H34	1.082
C16-H35	1.089
C16-H36	1.091
C17-H37	1.087
C17-H38	1.092
O18-H39	0.959

angle	value (degrees)
N1-C2-C3	106.6
N1-C2-C5	109.1
N1-C2-C8	114.7
C3-C2-C5	113.3
C3-C2-C8	113.4
C5-C2-C8	99.7
C2-C3-O4	113.6
C2-C5-N6	106.5
C5-N6-C7	108.4
N6-C7-C8	104.8
C7-C8-C9	112.9
C7-C8-C2	101.9
C9-C8-C2	115.3
C8-C9-C10	129.1

CP(C)[C@@H](Br)CCc1ccc(N)cc1

bond	length (Å)
C1-P2	1.830
P2-C3	1.832
P2-C4	1.844
C4-Br5	1.978
C4-C6	1.521
C6-C7	1.532
C7-C8	1.504
C8:C9	1.396
C9:C10	1.387
C10:C11	1.397
C11-N12	1.399
C11:C13	1.394
C13:C14	1.390
C14:C8	1.393
C1-H15	1.090
C1-H16	1.090
C1-H17	1.089
C3-H18	1.090
C3-H19	1.089
C3-H20	1.090
C4-H21	1.090
C6-H22	1.094
C6-H23	1.092
C7-H24	1.092
C7-H25	1.090
C9-H26	1.083
C10-H27	1.083
N12-H28	1.007
N12-H29	1.006
C13-H30	1.083
C14-H31	1.083

angle	value (degrees)
C1-P2-C3	100.2
C1-P2-C4	101.2
C3-P2-C4	102.2
P2-C4-Br5	114.9
P2-C4-C6	112.1
Br5-C4-C6	109.4
C4-C6-C7	114.4
C6-C7-C8	112.6
C7-C8-C9	121.0
C7-C8-C14	121.3
C9-C8-C14	117.7
C8-C9-C10	121.5
C9-C10-C11	120.4
C10-C11-N12	120.6